Conformers (computed, isolated molecules, atoms numbered as in the SMILES, hydrogens last, machine-learned potential, ±0.4 kJ/mol)

CC(C)(C)[C@@H]1C[C@@H](Cl)OC1=O:

conformer: shape | energy above the lowest (kJ/mol)
- 1: C1-C2-C5-C6 -171° | 0.00
- 2: C1-C2-C5-C6 56° | 10.74

CC(C)(C)[C@@H]1C[C@H](N)OC1=O:

- 1: C1-C2-C5-C6 -52°; C6-C7-N8-H25 -59° | 0.00
- 2: C1-C2-C5-C6 -52°; C6-C7-N8-H25 41° | 17.18
- 3: C1-C2-C5-C6 -170°; C6-C7-N8-H25 5° | 17.34
- 4: C1-C2-C5-C6 -56°; C6-C7-N8-H25 63° | 20.97

CC(C)(C)[C@@H]1C[C@@H](O)OC1=O:

- 1: C1-C2-C5-C6 -52°; C6-C7-O8-H25 173° | 0.00
- 2: C1-C2-C5-C6 -64°; C6-C7-O8-H25 -178° | 8.07
- 3: C1-C2-C5-C6 -52°; C6-C7-O8-H25 51° | 10.69
- 4: C1-C2-C5-C6 56°; C6-C7-O8-H25 53° | 12.36

CC(C)(C)[C@@H]1C[C@H](O)OC1=O:

- 1: C1-C2-C5-C6 -170°; C6-C7-O8-H25 177° | 0.00
- 2: C1-C2-C5-C6 -58°; C6-C7-O8-H25 -176° | 0.64
- 3: C1-C2-C5-C6 -52°; C6-C7-O8-H25 -54° | 3.39

CC(C)(C)[C@@H]1C[C@@H](S)C(=O)O1:

- 1: C1-C2-C5-C6 -179°; C6-C7-S8-H25 163° | 0.00
- 2: C1-C2-C5-C6 53°; C6-C7-S8-H25 160° | 4.27
- 3: C1-C2-C5-C6 62°; C6-C7-S8-H25 64° | 7.21
- 4: C1-C2-C5-C6 -60°; C6-C7-S8-H25 -61° | 8.56

CC(C)(C)[C@@H]1CCC(=O)O1:

- 1: C1-C2-C5-C6 -178° | 0.00
- 2: C1-C2-C5-C6 174° | 2.27